**Enthalpies of homolysis, computed (isolated molecules, 298.15 K, ±3 kJ/mol)**

COC(COc1ccccc1)=NCB(O)O:

| bond | radicals formed | enthalpy of homolysis (kJ/mol) |
| --- | --- | --- |
| C-O | methyl radical ([CH3]) + [O]C(COc1ccccc1)=NCB(O)O | 285.1 |
| C-O | methoxy radical (C[O]) + OB(O)CN=[C]COc1ccccc1 | 390.7 |
| C-C | CO[C]=NCB(O)O + [CH2]Oc1ccccc1 | 376.4 |
| C-O | [CH2]C(=NCB(O)O)OC + phenoxy radical ([O]c1ccccc1) | 236.9 |
| C-O | COC(C[O])=NCB(O)O + phenyl radical ([c]1ccccc1) | 427.8 |
| C-N | COC(=[N])COc1ccccc1 + [CH2]B(O)O | 324.4 |
| C-B | [CH2]N=C(COc1ccccc1)OC + O[B]O | 391.1 |
| B-O | COC(COc1ccccc1)=NC[B]O + hydroxyl radical ([OH]) | 628.7 |
| C-H | [CH2]OC(COc1ccccc1)=NCB(O)O + hydrogen atom ([H]) | 413.6 |
| C-H | COC([CH]Oc1ccccc1)=NCB(O)O + hydrogen atom ([H]) | 367.0 |
| C-H | COC(COc1[c]cccc1)=NCB(O)O + hydrogen atom ([H]) | 481.1 |
| C-H | COC(COc1c[c]ccc1)=NCB(O)O + hydrogen atom ([H]) | 471.6 |
| C-H | COC(COc1cc[c]cc1)=NCB(O)O + hydrogen atom ([H]) | 475.8 |
| C-H | COC(COc1ccccc1)=N[CH]B(O)O + hydrogen atom ([H]) | 354.2 |
| O-H | COC(COc1ccccc1)=NCB([O])O + hydrogen atom ([H]) | 478.8 |

COC(CP(C)C)=NCCF:

| bond | radicals formed | enthalpy of homolysis (kJ/mol) |
| --- | --- | --- |
| C-O | methyl radical ([CH3]) + CP(C)CC([O])=NCCF | 304.4 |
| C-O | methoxy radical (C[O]) + CP(C)C[C]=NCCF | 401.5 |
| C-C | CO[C]=NCCF + [CH2]P(C)C | 381.2 |
| C-P | [CH2]C(=NCCF)OC + C[P]C | 285.7 |
| C-P | COC(C[P]C)=NCCF + methyl radical ([CH3]) | 310.2 |
| C-N | COC(=[N])CP(C)C + [CH2]CF | 341.4 |
| C-C | [CH2]N=C(CP(C)C)OC + [CH2]F | 342.3 |
| C-F | [CH2]CN=C(CP(C)C)OC + fluorine atom ([F]) | 477.7 |
| C-H | [CH2]OC(CP(C)C)=NCCF + hydrogen atom ([H]) | 413.7 |
| C-H | COC([CH]P(C)C)=NCCF + hydrogen atom ([H]) | 379.6 |
| C-H | [CH2]P(C)CC(=NCCF)OC + hydrogen atom ([H]) | 409.2 |
| C-H | COC(CP(C)C)=N[CH]CF + hydrogen atom ([H]) | 372.4 |
| C-H | COC(CP(C)C)=NC[CH]F + hydrogen atom ([H]) | 423.5 |

COC(CS(C)(=O)=O)=NCc1ccc(F)cc1:

| bond | radicals formed | enthalpy of homolysis (kJ/mol) |
| --- | --- | --- |
| C-O | methyl radical ([CH3]) + CS(=O)(=O)CC([O])=NCc1ccc(F)cc1 | 304.2 |
| C-O | methoxy radical (C[O]) + CS(=O)(=O)C[C]=NCc1ccc(F)cc1 | 402.8 |
| C-C | CO[C]=NCc1ccc(F)cc1 + [CH2]S(C)(=O)=O | 404.8 |
| C-S | [CH2]C(=NCc1ccc(F)cc1)OC + C[S](=O)=O | 270.2 |
| C-S | COC(C[S](=O)=O)=NCc1ccc(F)cc1 + methyl radical ([CH3]) | 306.3 |
| C-N | COC(=[N])CS(C)(=O)=O + [CH2]c1ccc(F)cc1 | 293.8 |
| C-C | [CH2]N=C(CS(C)(=O)=O)OC + Fc1cc[c]cc1 | 387.5 |
| C-F | COC(CS(C)(=O)=O)=NCc1cc[c]cc1 + fluorine atom ([F]) | 530.3 |
| C-H | [CH2]OC(CS(C)(=O)=O)=NCc1ccc(F)cc1 + hydrogen atom ([H]) | 422.6 |
| C-H | COC([CH]S(C)(=O)=O)=NCc1ccc(F)cc1 + hydrogen atom ([H]) | 418.5 |
| C-H | [CH2]S(=O)(=O)CC(=NCc1ccc(F)cc1)OC + hydrogen atom ([H]) | 438.1 |
| C-H | COC(CS(C)(=O)=O)=N[CH]c1ccc(F)cc1 + hydrogen atom ([H]) | 326.8 |
| C-H | COC(CS(C)(=O)=O)=NCc1[c]cc(F)cc1 + hydrogen atom ([H]) | 472.7 |
| C-H | COC(CS(C)(=O)=O)=NCc1c[c]c(F)cc1 + hydrogen atom ([H]) | 480.7 |